Deprotonation enthalpies, calculated (isolated molecules, 298.15 K, machine-learned potential, ±0.5 kcal/mol)

OCc1ccc2ccc(S)cc2n1

| ion formed | atom | deprotonation enthalpy (kcal/mol) |
| --- | --- | --- |
| OCc1ccc2ccc([S-])cc2n1 | S | 330.4 |
| [O-]Cc1ccc2ccc(S)cc2n1 | O | 366.5 |

OOCc1ccncc1

| ion formed | atom | deprotonation enthalpy (kcal/mol) |
| --- | --- | --- |
| [O-]OCc1ccncc1 | O | 359.1 |

CSC1CCC(O)C1

| ion formed | atom | deprotonation enthalpy (kcal/mol) |
| --- | --- | --- |
| CSC1CCC([O-])C1 | O | 366.5 |

CS(=O)(=O)C(N)C(=O)OCC(N)=O

| ion formed | atom | deprotonation enthalpy (kcal/mol) |
| --- | --- | --- |
| CS(=O)(=O)[C-](N)C(=O)OCC(N)=O | C | 337.4 |
| CS(=O)(=O)C(N)C(=O)OCC([NH-])=O | N | 344.2 |
| [CH2-]S(=O)(=O)C(N)C(=O)OCC(N)=O | C | 348.4 |
| CS(=O)(=O)C(N)C(=O)O[CH-]C(N)=O | C | 359.9 |

C=C(C)C(N)(C#N)CC

| ion formed | atom | deprotonation enthalpy (kcal/mol) |
| --- | --- | --- |
| C=C(C)C([NH-])(C#N)CC | N | 374.6 |

COC1CCC(N)C1

| ion formed | atom | deprotonation enthalpy (kcal/mol) |
| --- | --- | --- |
| COC1CCC([NH-])C1 | N | 391.9 |

O=C(NCC1CC1)OCC1CC1

| ion formed | atom | deprotonation enthalpy (kcal/mol) |
| --- | --- | --- |
| O=C([N-]CC1CC1)OCC1CC1 | N | 359.9 |

O=C(CC1CC1)Nc1cccc(C(=O)O)c1

| ion formed | atom | deprotonation enthalpy (kcal/mol) |
| --- | --- | --- |
| O=C(CC1CC1)Nc1cccc(C(=O)[O-])c1 | O | 336.5 |
| O=C(CC1CC1)[N-]c1cccc(C(=O)O)c1 | N | 342.9 |
| O=C([CH-]C1CC1)Nc1cccc(C(=O)O)c1 | C | 361.3 |

Nc1ccc2cccc(O)c2c1

| ion formed | atom | deprotonation enthalpy (kcal/mol) |
| --- | --- | --- |
| Nc1ccc2cccc([O-])c2c1 | O | 344.8 |
| [NH-]c1ccc2cccc(O)c2c1 | N | 357.8 |

COCC(C(=O)NCS)N(C)C

| ion formed | atom | deprotonation enthalpy (kcal/mol) |
| --- | --- | --- |
| COCC(C(=O)NC[S-])N(C)C | S | 345.2 |
| COCC(C(=O)[N-]CS)N(C)C | N | 353.5 |
| COC[C-](C(=O)NCS)N(C)C | C | 362.5 |